Tautomers (computed, isolated molecules, 298.15 K, machine-learned potential, ±1.7 kJ/mol):

tautomer A,tautomer B,ΔH (A to B) (kJ/mol),ΔG (A to B) (kJ/mol),B at equilibrium (%)
COC(O)=C(CO)CO,COC(=O)C(CO)CO,-113,-108,>99